Geometry, calculated (isolated molecules, Å, at the energy minimum)

CN(c1snnc1C#Cc1ccco1)C1(Cl)CCCC1, C14H14ClN3OS:

34
CN(c1snnc1C#Cc1ccco1)C1(Cl)CCCC1 C14H14ClN3OS
C -1.96 0.25 0.07
N -0.71 0.83 0.58
C -0.29 1.97 -0.10
S -0.36 3.61 0.41
N 0.29 4.17 -1.03
N 0.50 3.22 -1.88
C 0.20 1.98 -1.39
C 0.38 0.82 -2.18
C 0.51 -0.20 -2.82
C 0.66 -1.37 -3.59
C 1.13 -1.58 -4.86
C 1.03 -2.98 -5.09
C 0.51 -3.52 -3.96
O 0.28 -2.55 -3.03
C -0.52 0.78 1.98
Cl -1.68 1.98 2.85
C -0.77 -0.58 2.60
C -0.11 -0.52 3.98
C 0.96 0.60 3.89
C 0.89 1.13 2.45
H -2.00 -0.80 0.34
H -2.83 0.77 0.47
H -1.95 0.33 -1.01
H 1.49 -0.82 -5.53
H 1.31 -3.52 -5.98
H 0.27 -4.52 -3.66
H -0.27 -1.31 1.96
H -1.83 -0.84 2.65
H -0.85 -0.27 4.74
H 0.32 -1.48 4.25
H 0.74 1.40 4.59
H 1.96 0.23 4.12
H 1.12 2.18 2.37
H 1.57 0.58 1.79

Rotational constants (GHz): 0.447, 0.164, 0.132

CN(c1snnc1C(=O)NC(N)=O)C(F)(F)F, C6H6F3N5O2S:

23
CN(c1snnc1C(=O)NC(N)=O)C(F)(F)F C6H6F3N5O2S
C 1.25 1.96 -0.07
N 0.01 1.77 -0.83
C -0.22 0.56 -1.46
S -0.48 0.33 -3.14
N -0.61 -1.34 -2.98
N -0.44 -1.71 -1.77
C -0.23 -0.70 -0.88
C -0.14 -1.02 0.56
O -0.02 -0.14 1.41
N -0.23 -2.35 0.83
C -0.22 -3.01 2.08
N -0.08 -2.21 3.15
O -0.32 -4.22 2.10
C -0.50 2.93 -1.45
F 0.15 3.25 -2.59
F -0.37 3.96 -0.63
F -1.77 2.78 -1.78
H 1.03 2.31 0.93
H 1.76 1.00 0.00
H 1.90 2.67 -0.59
H -0.35 -2.97 0.04
H -0.03 -1.21 3.03
H -0.09 -2.65 4.05

Rotational constants (GHz): 0.801, 0.252, 0.204

CN1[C@@H](B(O)O)OC[C@@H](O)[C@@]1(Cl)N(Cc1ncco1)[Si](C)(C)C, C12H23BClN3O5Si:

46
CN1[C@@H](B(O)O)OC[C@@H](O)[C@@]1(Cl)N(Cc1ncco1)[Si](C)(C)C C12H23BClN3O5Si
C 1.75 -0.88 -1.79
N 0.87 0.21 -1.37
C 1.04 1.34 -2.29
B 0.51 0.93 -3.76
O -0.58 0.18 -3.93
O 1.16 1.37 -4.88
O 0.26 2.45 -1.91
C 0.61 2.87 -0.60
C 0.14 1.80 0.35
O -1.27 1.69 0.27
C 0.80 0.44 -0.00
Cl 2.63 0.73 0.70
N 0.27 -0.67 0.71
C -0.63 -1.56 -0.04
C -1.91 -0.94 -0.49
N -2.21 -0.51 -1.68
C -3.50 -0.02 -1.57
C -3.92 -0.20 -0.30
O -2.91 -0.80 0.40
Si 0.52 -0.99 2.43
C 0.57 0.56 3.46
C -0.95 -1.98 3.03
C 2.04 -2.02 2.71
H 1.86 -1.60 -0.98
H 1.34 -1.38 -2.67
H 2.75 -0.50 -2.02
H 2.10 1.64 -2.28
H -1.04 -0.09 -3.11
H 1.93 1.91 -4.68
H 0.08 3.80 -0.41
H 1.69 3.03 -0.53
H 0.39 2.03 1.37
H -1.50 1.75 -0.66
H -0.16 -1.98 -0.92
H -0.89 -2.39 0.61
H -4.02 0.41 -2.40
H -4.82 0.02 0.24
H 0.67 0.26 4.51
H 1.42 1.21 3.23
H -0.35 1.14 3.37
H -0.95 -3.01 2.69
H -1.90 -1.52 2.75
H -0.91 -2.01 4.12
H 2.08 -2.36 3.75
H 2.03 -2.91 2.08
H 2.95 -1.47 2.50

Rotational constants (GHz): 0.316, 0.219, 0.166

CN1[C@@H](B(O)O)OC[C@H](O)[C@]1(Cl)N(Cc1ncco1)[Si](C)(C)C, C12H23BClN3O5Si:

46
CN1[C@@H](B(O)O)OC[C@H](O)[C@]1(Cl)N(Cc1ncco1)[Si](C)(C)C C12H23BClN3O5Si
C -1.07 -1.76 0.01
N -0.61 -0.90 -1.10
C -0.38 -1.68 -2.31
B -0.72 -0.88 -3.66
O -1.90 -0.21 -3.75
O 0.05 -1.06 -4.76
O 0.87 -2.36 -2.28
C 1.94 -1.42 -2.24
C 1.86 -0.64 -0.94
O 2.11 -1.51 0.15
C 0.46 0.00 -0.77
Cl 0.50 1.31 -2.23
N 0.22 0.69 0.42
C 1.32 0.96 1.33
C 1.45 -0.07 2.42
N 0.55 -0.84 2.92
C 1.22 -1.55 3.91
C 2.51 -1.15 3.94
O 2.67 -0.18 2.98
Si -1.20 1.73 0.68
C -2.61 1.35 -0.47
C -1.74 1.50 2.44
C -0.69 3.51 0.42
H -2.11 -2.03 -0.18
H -0.49 -2.68 0.07
H -0.99 -1.25 0.96
H -1.12 -2.49 -2.28
H -2.29 -0.06 -2.89
H -0.32 -0.60 -5.52
H 2.86 -1.99 -2.25
H 1.91 -0.77 -3.11
H 2.63 0.13 -0.94
H 1.67 -2.34 -0.05
H 1.17 1.93 1.80
H 2.28 1.03 0.82
H 0.73 -2.29 4.51
H 3.37 -1.41 4.52
H -3.43 2.02 -0.21
H -2.96 0.33 -0.39
H -2.33 1.56 -1.51
H -2.04 0.47 2.64
H -2.59 2.16 2.64
H -0.96 1.75 3.16
H -0.37 3.68 -0.61
H -1.54 4.16 0.63
H 0.12 3.82 1.08

Rotational constants (GHz): 0.352, 0.197, 0.156

CN1[C@@H](C(=O)O)C[C@@H]2[C@H]1CCN2COC(=O)Oc1ccncn1, C14H18N4O5:

41
CN1[C@@H](C(=O)O)C[C@@H]2[C@H]1CCN2COC(=O)Oc1ccncn1 C14H18N4O5
C -1.84 2.48 0.40
N -0.89 2.10 -0.63
C -1.53 1.79 -1.91
C -1.90 3.07 -2.65
O -2.75 3.12 -3.51
O -1.16 4.13 -2.30
C -0.43 1.04 -2.66
C 0.23 0.19 -1.57
C -0.09 0.93 -0.25
C 1.28 1.32 0.33
C 2.20 1.25 -0.89
N 1.69 0.14 -1.70
C 2.31 -1.11 -1.49
O 2.38 -1.54 -0.07
C 1.35 -2.23 0.38
O 0.41 -2.64 -0.23
O 1.56 -2.44 1.71
C 0.44 -2.76 2.44
C 0.44 -3.92 3.19
C -0.69 -4.13 3.96
N -1.72 -3.27 3.98
C -1.59 -2.20 3.21
N -0.55 -1.88 2.43
H -2.55 1.68 0.62
H -2.40 3.36 0.09
H -1.30 2.72 1.32
H -2.43 1.18 -1.81
H -0.60 3.81 -1.57
H 0.30 1.76 -3.05
H -0.81 0.46 -3.49
H -0.17 -0.82 -1.58
H -0.65 0.29 0.44
H 1.59 0.60 1.08
H 1.24 2.31 0.78
H 3.25 1.09 -0.64
H 2.13 2.17 -1.48
H 3.36 -1.05 -1.76
H 1.80 -1.89 -2.04
H 1.27 -4.60 3.17
H -0.78 -5.01 4.58
H -2.41 -1.50 3.21

Rotational constants (GHz): 0.478, 0.148, 0.126